Electron affinities of radicals, calculated (gas phase, 298.15 K, machine-learned potential, ±1.9 kJ/mol):

radical,anion,electron affinity (kJ/mol)
O=C[C]1COC(F)C1,O=C[C-]1COC(F)C1,196